## Molecules in contact, computed (gas phase, best geometry found, against the relaxed molecules far apart, from a machine-learned potential, ±0.004 eV)

pair	energy gained on contact (eV)	closest contact
N#CCP with FC(F)F	0.197	N···H 2.52 Å
C=CCC#N with CS	0.179	N···H 2.87 Å